Geometry and vibrations of COC(=O)c1cnccc1OCc1ccccc1, C14H13NO3 (calculated, gas phase, Å, at the energy minimum)

31
COC(=O)c1cnccc1OCc1ccccc1 C14H13NO3
H 0.8172 2.7664 2.6778
C -1.0604 1.2791 -2.9006
H 2.4426 -4.5017 0.5168
H -3.5531 1.8765 -0.0158
O 1.3084 -2.3928 -0.4435
H -2.7076 -1.2287 0.0912
C -0.0856 1.1060 1.6800
C 0.9783 1.7782 2.2664
C 0.1365 -0.1669 1.1600
O 2.8017 -2.5825 1.2218
C -1.9132 2.3782 -2.9383
C -2.0841 -0.3755 0.3505
C -2.8586 1.7047 -0.8292
N 2.2166 1.2942 2.3734
C 3.2563 -3.7854 0.5924
H -1.8717 3.0683 -3.7689
C 2.4178 0.0824 1.8543
O -0.8174 -0.9571 0.6402
C -2.8144 2.5898 -1.9014
C -2.0115 0.6012 -0.7926
H -1.0530 1.5792 1.6336
C 1.4388 -0.6830 1.2262
C 1.8020 -1.9644 0.5685
C -1.1086 0.3900 -1.8336
H -2.5083 0.0929 1.2413
H 3.4226 -0.3112 1.9223
H -3.4744 3.4455 -1.9213
H 3.6343 -3.5706 -0.4039
H -0.3556 1.1140 -3.7031
H 4.0458 -4.1652 1.2301
H -0.4416 -0.4618 -1.7947

Harmonic vibrations (cm^-1): 16, 35, 40, 46, 104, 121, 151, 164, 179, 215, 227, 298, 330, 350, 371, 398, 409, 448, 476, 534, 569, 580, 626, 649, 702, 710, 740, 748, 805, 811, 822, 828, 852, 867, 931, 957, 995, 998, 1004, 1012, 1017, 1037, 1049, 1066, 1086, 1109, 1142, 1174, 1186, 1200, 1214, 1224, 1232, 1254, 1275, 1310, 1326, 1328, 1341, 1362, 1405, 1441, 1478, 1488, 1496, 1508, 1515, 1533, 1535, 1620, 1633, 1636, 1656, 1783, 3043, 3065, 3110, 3147, 3165, 3175, 3178, 3180, 3188, 3196, 3198, 3209, 3231
Zero-point energy: 154.2 kcal/mol
Entropy at 298.15 K (vibrations below 60 cm^-1 counted as 60): 526.8 J/(mol K)
Rotational constants (GHz): 0.732, 0.265, 0.227